Enthalpies of homolysis (computed, gas phase, 298.15 K, ±0.5 kcal/mol)

C#CCNC(=O)OCC#C

| bond | radicals formed | enthalpy of homolysis (kcal/mol) |
| --- | --- | --- |
| C-H | [C]#CCOC(=O)NCC#C + hydrogen atom ([H]) | 133.4 |
| C-H | [C]#CCNC(=O)OCC#C + hydrogen atom ([H]) | 133.2 |
| C-C | C#CCNC(=O)O[CH2] + [C]#C | 120.9 |
| C-C | [C]#C + C#CCOC(=O)N[CH2] | 116.1 |
| N-H | C#CC[N]C(=O)OCC#C + hydrogen atom ([H]) | 108.8 |
| C-N | C#CC[NH] + C#CCO[C]=O | 101.6 |
| C-O | C#CCN[C]=O + C#CC[O] | 99.1 |
| C-H | C#C[CH]OC(=O)NCC#C + hydrogen atom ([H]) | 87.0 |
| C-N | C#C[CH2] + C#CCOC([NH])=O | 82.8 |
| C-H | C#C[CH]NC(=O)OCC#C + hydrogen atom ([H]) | 82.1 |
| C-O | C#CCNC([O])=O + C#C[CH2] | 75.0 |

CCOc1cccc(C(F)(F)F)c1

| bond | radicals formed | enthalpy of homolysis (kcal/mol) |
| --- | --- | --- |
| C-F | CCOc1cccc([C](F)F)c1 + fluorine atom ([F]) | 119.4 |
| C-H | CCOc1cc[c]c(C(F)(F)F)c1 + hydrogen atom ([H]) | 115.1 |
| C-H | CCOc1[c]c(C(F)(F)F)ccc1 + hydrogen atom ([H]) | 114.0 |
| C-H | CCOc1[c]ccc(C(F)(F)F)c1 + hydrogen atom ([H]) | 113.2 |
| C-H | CCOc1c[c]cc(C(F)(F)F)c1 + hydrogen atom ([H]) | 113.2 |
| C-C | CCOc1c[c]ccc1 + F[C](F)F | 110.6 |
| C-O | CC[O] + FC(F)(F)c1c[c]ccc1 | 103.0 |
| C-H | [CH2]COc1cccc(C(F)(F)F)c1 + hydrogen atom ([H]) | 102.9 |
| C-H | C[CH]Oc1cccc(C(F)(F)F)c1 + hydrogen atom ([H]) | 96.6 |
| C-C | methyl radical ([CH3]) + [CH2]Oc1cccc(C(F)(F)F)c1 | 89.5 |
| C-O | ethyl radical ([CH2]C) + [O]c1cccc(C(F)(F)F)c1 | 69.4 |

O=C1OC(C(F)(F)F)CC1Cl

| bond | radicals formed | enthalpy of homolysis (kcal/mol) |
| --- | --- | --- |
| C-F | O=C1OC([C](F)F)CC1Cl + fluorine atom ([F]) | 126.5 |
| C-H | O=C1OC(C(F)(F)F)[CH]C1Cl + hydrogen atom ([H]) | 99.7 |
| C-H | O=C1O[C](C(F)(F)F)CC1Cl + hydrogen atom ([H]) | 99.2 |
| C-C | O=C1O[CH]CC1Cl + F[C](F)F | 95.5 |
| C-H | O=C1OC(C(F)(F)F)C[C]1Cl + hydrogen atom ([H]) | 90.3 |
| C-Cl | O=C1[CH]CC(C(F)(F)F)O1 + chlorine atom ([Cl]) | 74.7 |